## Conformers (computed, isolated molecules, atoms numbered as in the SMILES, hydrogens last, from a machine-learned potential, ±0.1 kcal/mol)

### NN[C@H](OC(=O)c1nc(Cl)nn1C=O)C(F)(F)/C=N/O

conformer,shape,energy above the lowest (kcal/mol)
1,H21-N1-N2-C3 84°; N1-N2-C3-O4 46°; N2-C3-O4-C5 104°; C3-O4-C5-O6 -4°; O4-C5-C7-N8 59°; hydrogen bond O20-H···O14 2.13 Å,0.00
2,H21-N1-N2-C3 79°; N1-N2-C3-O4 57°; N2-C3-O4-C5 73°; C3-O4-C5-O6 1°; O4-C5-C7-N8 -123°; hydrogen bond N1-H···O14 2.23 Å,1.46
3,H21-N1-N2-C3 81°; N1-N2-C3-O4 47°; N2-C3-O4-C5 76°; C3-O4-C5-O6 -2°; O4-C5-C7-N8 -125°; hydrogen bond N1-H···O14 2.17 Å,1.82
4,H21-N1-N2-C3 39°; N1-N2-C3-O4 -63°; N2-C3-O4-C5 137°; C3-O4-C5-O6 4°; O4-C5-C7-N8 54°,2.09
5,H21-N1-N2-C3 -81°; N1-N2-C3-O4 -61°; N2-C3-O4-C5 141°; C3-O4-C5-O6 2°; O4-C5-C7-N8 17°,2.75

### CO[C@]1(Cc2ccccc2)CCC[C@H](C)c2ccncc2C1

conformer,shape,energy above the lowest (kcal/mol)
1,C1-O2-C3-C4 72°; O2-C3-C4-C5 174°; C3-C4-C5-C6 90°,0.00
2,C1-O2-C3-C4 73°; O2-C3-C4-C5 64°; C3-C4-C5-C6 -74°,1.21
3,C1-O2-C3-C4 102°; O2-C3-C4-C5 -63°; C3-C4-C5-C6 -91°,1.62
4,C1-O2-C3-C4 -53°; O2-C3-C4-C5 -69°; C3-C4-C5-C6 57°,1.95
5,C1-O2-C3-C4 79°; O2-C3-C4-C5 -176°; C3-C4-C5-C6 -84°,2.37

### CO[C@]1(Cc2ccccc2)CCC[C@@H](C)c2ccncc2C1

conformer,shape,energy above the lowest (kcal/mol)
1,C1-O2-C3-C4 169°; O2-C3-C4-C5 -71°; C3-C4-C5-C6 -106°,0.00
2,C1-O2-C3-C4 -69°; O2-C3-C4-C5 -62°; C3-C4-C5-C6 -107°,0.61
3,C1-O2-C3-C4 61°; O2-C3-C4-C5 61°; C3-C4-C5-C6 -49°,1.11
4,C1-O2-C3-C4 96°; O2-C3-C4-C5 -64°; C3-C4-C5-C6 92°,1.52

### C[C@H]1CC[C@H](S)[C@H](N(C)C)C1

conformer,shape,energy above the lowest (kcal/mol)
1,C4-C5-S6-H21 -154°; C5-C7-N8-C9 59°; C1 on C2 axial; S6 on C5 axial; N8 on C7 equatorial,0.00
2,C4-C5-S6-H21 -96°; C5-C7-N8-C9 148°; C1 on C2 equatorial; S6 on C5 equatorial; N8 on C7 axial,2.38
3,C4-C5-S6-H21 49°; C5-C7-N8-C9 -79°; C1 on C2 axial; S6 on C5 axial; N8 on C7 equatorial,3.11
4,C4-C5-S6-H21 -162°; C5-C7-N8-C9 179°,3.71